Computed bond dissociation enthalpy by substituent (gas phase, 298.15 K, from a machine-learned potential, ±2 kJ/mol)

substituent: molecule | product | bond dissociation enthalpy (kJ/mol)
methylthio: CSc1ccnc(-c2ccccc2)c1 | CSc1c[c]nc(-c2ccccc2)c1 + [H] | 446
tert-butyl: CC(C)(C)c1ccnc(-c2ccccc2)c1 | CC(C)(C)c1c[c]nc(-c2ccccc2)c1 + [H] | 447
dimethylamino: CN(C)c1ccnc(-c2ccccc2)c1 | CN(C)c1c[c]nc(-c2ccccc2)c1 + [H] | 447
ethyl: CCc1ccnc(-c2ccccc2)c1 | CCc1c[c]nc(-c2ccccc2)c1 + [H] | 447
H: 2-phenylpyridine (c1ccc(-c2ccccn2)cc1) | [c]1cccc(-c2ccccc2)n1 + [H] | 447
methyl: Cc1ccnc(-c2ccccc2)c1 | Cc1c[c]nc(-c2ccccc2)c1 + [H] | 447
bromo: Brc1ccnc(-c2ccccc2)c1 | Brc1c[c]nc(-c2ccccc2)c1 + [H] | 448
acetyl: CC(=O)c1ccnc(-c2ccccc2)c1 | CC(=O)c1c[c]nc(-c2ccccc2)c1 + [H] | 448

dimethylphosphino: CP(C)C(CO)CC(F)F | CP(C)C(C[O])CC(F)F + [H] | 437
cyclopropyl: OCC(CC(F)F)C1CC1 | [O]CC(CC(F)F)C1CC1 + [H] | 438
H: OCCCC(F)F | [O]CCCC(F)F + [H] | 440
hydroxy: OCC(O)CC(F)F | [O]CC(O)CC(F)F + [H] | 443
methoxy: COC(CO)CC(F)F | COC(C[O])CC(F)F + [H] | 443
formyl: O=CC(CO)CC(F)F | [O]CC(C=O)CC(F)F + [H] | 446